Calculated deprotonation enthalpies (isolated molecules, 298.15 K, machine-learned potential, ±2 kJ/mol)

CC(=O)OC(C=O)CP(C)C

{"ion_formed": "CC(=O)O[C-](C=O)CP(C)C", "atom": "C", "deprotonation_enthalpy_kj_per_mol": 1482.4}
{"ion_formed": "[CH2-]C(=O)OC(C=O)CP(C)C", "atom": "C", "deprotonation_enthalpy_kj_per_mol": 1504.7}

CC(=O)OCC(C=O)C1CCC1

{"ion_formed": "CC(=O)OC[C-](C=O)C1CCC1", "atom": "C", "deprotonation_enthalpy_kj_per_mol": 1468.7}
{"ion_formed": "[CH2-]C(=O)OCC(C=O)C1CCC1", "atom": "C", "deprotonation_enthalpy_kj_per_mol": 1520.0}

CC(C)(C)C(C=O)Cc1ccccc1

{"ion_formed": "CC(C)(C)[C-](C=O)Cc1ccccc1", "atom": "C", "deprotonation_enthalpy_kj_per_mol": 1493.9}

CC(C)(C)CC(Br)C=O

{"ion_formed": "CC(C)(C)C[C-](Br)C=O", "atom": "C", "deprotonation_enthalpy_kj_per_mol": 1463.5}